Computed conformers (isolated molecules, atoms numbered as in the SMILES, hydrogens last, ±0.4 kJ/mol):

O=C(CC1CC1)NCS:

conformer: shape, relative energy (kJ/mol)
1: O1-C2-C3-C4 -169°; C2-C3-C4-C5 -152°; O1-C2-N7-C8 -9°; C2-N7-C8-S9 -74°; N7-C8-S9-H20 70°, 0.00
2: O1-C2-C3-C4 -148°; C2-C3-C4-C5 -157°; O1-C2-N7-C8 8°; C2-N7-C8-S9 75°; N7-C8-S9-H20 -70°, 0.67
3: O1-C2-C3-C4 64°; C2-C3-C4-C5 155°; O1-C2-N7-C8 -9°; C2-N7-C8-S9 -75°; N7-C8-S9-H20 69°, 4.13
4: O1-C2-C3-C4 -86°; C2-C3-C4-C5 -158°; O1-C2-N7-C8 11°; C2-N7-C8-S9 73°; N7-C8-S9-H20 -70°, 4.55
5: O1-C2-C3-C4 44°; C2-C3-C4-C5 159°; O1-C2-N7-C8 10°; C2-N7-C8-S9 73°; N7-C8-S9-H20 -69°, 4.66

CN(C)C1=C[C@@H](N(C)C)C1:

1: C1-N2-C4-C5 -12°; C5-C6-N7-C8 -65°, 0.00
2: C1-N2-C4-C5 -12°; C5-C6-N7-C8 175°, 1.97

CC(C)C/C=C\[C@@H]1CO1:

1: C1-C2-C4-C5 170°; C2-C4-C5-C6 104°; C5-C6-C7-C8 -147°, 0.00
2: C1-C2-C4-C5 -171°; C2-C4-C5-C6 -110°; C5-C6-C7-C8 -154°, 0.24
3: C1-C2-C4-C5 -68°; C2-C4-C5-C6 100°; C5-C6-C7-C8 -148°, 2.36
4: C1-C2-C4-C5 176°; C2-C4-C5-C6 -111°; C5-C6-C7-C8 -150°, 3.06
5: C1-C2-C4-C5 64°; C2-C4-C5-C6 -115°; C5-C6-C7-C8 92°, 5.85